**Calculated reaction thermochemistry (isolated molecules, 298.15 K, from a machine-learned potential, ±3 kJ/mol)**

reaction	type	reaction enthalpy (kJ/mol)
O=[N+]([O-])OCCCCO + ClCl → O=[N+]([O-])OCC(Cl)CCO + Cl	chlorination of a saturated carbon	-123
O=[N+]([O-])OCCCCO + C → CCCCO[N+](=O)[O-] + CO	exchange of groups with methane	24
O=[N+]([O-])OCCCF + ClCl → O=[N+]([O-])OCCC(F)Cl + Cl	chlorination of a saturated carbon	-128
O=[N+]([O-])OCCCF + O → OCCCF + O[N+](=O)[O-]	hydrolysis of the nitrate	24